# Enthalpies of isomers (calculated, isolated molecules, 298.15 K, ±0.8 kJ/mol)

## C6H9NO2

{"isomer": "C/C=N/C(=O)CC(C)=O", "relative_enthalpy_kj_per_mol": 0.0}
{"isomer": "C/C=N\\C(=O)CC(C)=O", "relative_enthalpy_kj_per_mol": 4.6}

## C7H13N

{"isomer": "C/C(N)=C/C1CCC1", "relative_enthalpy_kj_per_mol": 0.0}
{"isomer": "C/C(N)=C\\C1CCC1", "relative_enthalpy_kj_per_mol": 3.5}